Bond lengths and angles of C=C[C@H](F)S/C=C/CN, calculated (isolated molecules, atoms numbered as in the SMILES, hydrogens last)

bond	length (Å)
C1=C2	1.331
C2-C3	1.492
C3-F4	1.380
C3-S5	1.806
S5-C6	1.753
C6=C7	1.335
C7-C8	1.500
C8-N9	1.463

angle	value (degrees)
C1-C2-C3	123.8
C2-C3-F4	110.3
C2-C3-S5	113.2
F4-C3-S5	110.9
C3-S5-C6	101.0
S5-C6-C7	122.1
C6-C7-C8	123.0
C7-C8-N9	114.5